**Bond strengths of CS(=O)(=O)PCCN, computed (isolated molecules, 298.15 K, ±1.9 kJ/mol)**

bond: radicals formed; bond dissociation enthalpy (kJ/mol)
P-S: C[S](=O)=O + NCC[PH]; 240.2
C-S: methyl radical ([CH3]) + NCCP[S](=O)=O; 278.7
C-P: CS(=O)(=O)[PH] + [CH2]CN; 324.5
C-C: [CH2]PS(C)(=O)=O + [CH2]N; 342.3
P-H: CS(=O)(=O)[P]CCN + hydrogen atom ([H]); 343.8
C-N: [CH2]CPS(C)(=O)=O + amino radical ([NH2]); 369.6
C-H: CS(=O)(=O)PC[CH]N + hydrogen atom ([H]); 379.8
C-H: CS(=O)(=O)P[CH]CN + hydrogen atom ([H]); 401.3
N-H: CS(=O)(=O)PCC[NH] + hydrogen atom ([H]); 428.7
C-H: [CH2]S(=O)(=O)PCCN + hydrogen atom ([H]); 439.3